Bond lengths and angles (calculated, isolated molecules, atoms numbered as in the SMILES, hydrogens last):

O=C(O)[C@@H]1C[C@H]2CCN[C@@H]2C1:

bond: length (Å)
- O1=C2: 1.203
- C2-O3: 1.352
- C2-C4: 1.502
- C4-C5: 1.556
- C5-C6: 1.518
- C6-C7: 1.517
- C7-C8: 1.553
- C8-N9: 1.493
- N9-C10: 1.451
- C10-C11: 1.516
- C11-C4: 1.569
- C10-C6: 1.511
- O3-H12: 0.965
- C4-H13: 1.089
- C5-H14: 1.091
- C5-H15: 1.087
- C6-H16: 1.095
- C7-H17: 1.088
- C7-H18: 1.092
- C8-H19: 1.092
- C8-H20: 1.089
- N9-H21: 1.009
- C10-H22: 1.104
- C11-H23: 1.091
- C11-H24: 1.087

angle: value (degrees)
- O1-C2-O3: 122.2
- O1-C2-C4: 126.7
- O3-C2-C4: 111.2
- C2-C4-C5: 113.0
- C2-C4-C11: 109.5
- C5-C4-C11: 107.0
- C4-C5-C6: 102.5
- C5-C6-C7: 127.3
- C5-C6-C10: 102.5
- C7-C6-C10: 101.3
- C6-C7-C8: 101.4
- C7-C8-N9: 106.3
- C8-N9-C10: 105.4
- N9-C10-C11: 122.5

O=C(O)[C@@H]1C[C@@H]2COC[C@@H]21:

bond: length (Å)
- O1=C2: 1.202
- C2-O3: 1.354
- C2-C4: 1.497
- C4-C5: 1.537
- C5-C6: 1.547
- C6-C7: 1.517
- C7-O8: 1.421
- O8-C9: 1.421
- C9-C10: 1.525
- C10-C4: 1.556
- C10-C6: 1.561
- O3-H11: 0.965
- C4-H12: 1.090
- C5-H13: 1.086
- C5-H14: 1.088
- C6-H15: 1.087
- C7-H16: 1.088
- C7-H17: 1.097
- C9-H18: 1.088
- C9-H19: 1.096
- C10-H20: 1.086

angle: value (degrees)
- O1-C2-O3: 122.4
- O1-C2-C4: 126.4
- O3-C2-C4: 111.1
- C2-C4-C5: 117.4
- C2-C4-C10: 117.4
- C5-C4-C10: 90.4
- C4-C5-C6: 90.0
- C5-C6-C7: 114.5
- C5-C6-C10: 89.8
- C7-C6-C10: 103.7
- C6-C7-O8: 104.6
- C7-O8-C9: 105.5
- O8-C9-C10: 106.2
- C9-C10-C4: 117.1

O=C(O)[C@@H]1C[C@H]2COC[C@@H]21:

bond: length (Å)
- O1=C2: 1.204
- C2-O3: 1.350
- C2-C4: 1.500
- C4-C5: 1.561
- C5-C6: 1.550
- C6-C7: 1.504
- C7-O8: 1.459
- O8-C9: 1.455
- C9-C10: 1.504
- C10-C4: 1.561
- C10-C6: 1.514
- O3-H11: 0.965
- C4-H12: 1.087
- C5-H13: 1.088
- C5-H14: 1.085
- C6-H15: 1.093
- C7-H16: 1.087
- C7-H17: 1.092
- C9-H18: 1.087
- C9-H19: 1.092
- C10-H20: 1.093

angle: value (degrees)
- O1-C2-O3: 122.4
- O1-C2-C4: 126.6
- O3-C2-C4: 111.0
- C2-C4-C5: 113.6
- C2-C4-C10: 113.3
- C5-C4-C10: 85.6
- C4-C5-C6: 86.3
- C5-C6-C7: 141.0
- C5-C6-C10: 87.7
- C7-C6-C10: 100.2
- C6-C7-O8: 101.0
- C7-O8-C9: 112.0
- O8-C9-C10: 100.7
- C9-C10-C4: 140.9